# Conformers (computed, gas phase, atoms numbered as in the SMILES, hydrogens last, ±0.004 eV)

## O=CC/C=C\c1cccc(C2CC2)c1

conformer: shape | energy above the lowest (eV)
1: O1-C2-C3-C4 119°; C2-C3-C4-C5 -102°; C4-C5-C6-C7 -144°; C9-C10-C11-C12 -141° | 0.000
2: O1-C2-C3-C4 -13°; C2-C3-C4-C5 103°; C4-C5-C6-C7 134°; C9-C10-C11-C12 144° | 0.035
3: O1-C2-C3-C4 -9°; C2-C3-C4-C5 104°; C4-C5-C6-C7 134°; C9-C10-C11-C12 34° | 0.050
4: O1-C2-C3-C4 -116°; C2-C3-C4-C5 -122°; C4-C5-C6-C7 134°; C9-C10-C11-C12 36° | 0.076
5: O1-C2-C3-C4 154°; C2-C3-C4-C5 -42°; C4-C5-C6-C7 144°; C9-C10-C11-C12 -60° | 0.083

## C=C/C=C(/Br)C(=O)C(=C)C

1: C1-C2-C3-C4 178°; C3-C4-C6-O7 62°; C4-C6-C8-C9 16° | 0.000
2: C1-C2-C3-C4 -179°; C3-C4-C6-O7 -54°; C4-C6-C8-C9 152° | 0.081
3: C1-C2-C3-C4 -40°; C3-C4-C6-O7 99°; C4-C6-C8-C9 -4° | 0.119
4: C1-C2-C3-C4 -40°; C3-C4-C6-O7 -73°; C4-C6-C8-C9 -8° | 0.153
5: C1-C2-C3-C4 36°; C3-C4-C6-O7 -108°; C4-C6-C8-C9 -172° | 0.208

## C=C/C=C(\Br)C(=O)C(=C)C

1: C1-C2-C3-C4 179°; C3-C4-C6-O7 -39°; C4-C6-C8-C9 -27° | 0.000
2: C1-C2-C3-C4 -179°; C3-C4-C6-O7 33°; C4-C6-C8-C9 -135° | 0.066
3: C1-C2-C3-C4 17°; C3-C4-C6-O7 145°; C4-C6-C8-C9 -35° | 0.163
4: C1-C2-C3-C4 34°; C3-C4-C6-O7 47°; C4-C6-C8-C9 25° | 0.183
5: C1-C2-C3-C4 -29°; C3-C4-C6-O7 43°; C4-C6-C8-C9 24° | 0.189

## O=C(O)c1cccc(NCc2ccccc2)c1

1: O1-C2-O3-H18 0°; O1-C2-C4-C5 -179°; C7-C8-N9-C10 -19°; C8-N9-C10-C11 80°; N9-C10-C11-C12 27° | 0.000
2: O1-C2-O3-H18 0°; O1-C2-C4-C5 180°; C7-C8-N9-C10 -163°; C8-N9-C10-C11 173°; N9-C10-C11-C12 -107° | 0.009
3: O1-C2-O3-H18 0°; O1-C2-C4-C5 0°; C7-C8-N9-C10 165°; C8-N9-C10-C11 80°; N9-C10-C11-C12 -150° | 0.011
4: O1-C2-O3-H18 0°; O1-C2-C4-C5 179°; C7-C8-N9-C10 -19°; C8-N9-C10-C11 -173°; N9-C10-C11-C12 106° | 0.018
5: O1-C2-O3-H18 0°; O1-C2-C4-C5 0°; C7-C8-N9-C10 -164°; C8-N9-C10-C11 173°; N9-C10-C11-C12 73° | 0.020

## CO[C@H]1CCC=C[C@H]1C(F)(F)F

1: C1-O2-C3-C4 79°; C7-C8-C9-F10 51° | 0.000
2: C1-O2-C3-C4 160°; C7-C8-C9-F10 -166° | 0.023
3: C1-O2-C3-C4 76°; C7-C8-C9-F10 -166° | 0.065
4: C1-O2-C3-C4 -32°; C7-C8-C9-F10 -51° | 0.171
5: C1-O2-C3-C4 -52°; C7-C8-C9-F10 178° | 0.197

## CO[C@H]1CCC=C[C@@H]1C(F)(F)F

1: C1-O2-C3-C4 155°; C7-C8-C9-F10 -67° | 0.000
2: C1-O2-C3-C4 87°; C7-C8-C9-F10 57° | 0.017
3: C1-O2-C3-C4 -58°; C7-C8-C9-F10 51° | 0.105
4: C1-O2-C3-C4 161°; C7-C8-C9-F10 176° | 0.125
5: C1-O2-C3-C4 -67°; C7-C8-C9-F10 -69° | 0.187